**Electron affinities of radicals, calculated (gas phase, 298.15 K, from a machine-learned potential, ±0.6 kcal/mol)**

radical,anion,electron affinity (kcal/mol)
O=C[C]1CC2CCCCC2(C#Cc2cc3cnccc3s2)C1,O=C[C-]1CC2CCCCC2(C#Cc2cc3cnccc3s2)C1,44.9
C=C([CH]C(C)=O)COC=C[Si](C)(C)C,C=C([CH-]C(C)=O)COC=C[Si](C)(C)C,49.9
[CH2]C(=O)CC(=C)COC=C[Si](C)(C)C,C=C(COC=C[Si](C)(C)C)CC([CH2-])=O,51.2
[CH2]C(=O)Nc1cc2ccc(OC(C)=O)cc2o1,[CH2-]C(=O)Nc1cc2ccc(OC(C)=O)cc2o1,51.4
[CH2]C(=O)Oc1ccc2cc(NC(C)=O)oc2c1,[CH2-]C(=O)Oc1ccc2cc(NC(C)=O)oc2c1,52.0
[O]Cc1ccc2ccccc2n1,[O-]Cc1ccc2ccccc2n1,52.7
CC(=O)c1cscc1[S],CC(=O)c1cscc1[S-],61.4
CC(=O)[N]c1cc2ccc(OC(C)=O)cc2o1,CC(=O)[N-]c1cc2ccc(OC(C)=O)cc2o1,65.4
[NH]C(=O)C=S,[NH-]C(=O)C=S,77.0
[C]#Cc1ccc(C#N)cc1,[C-]#Cc1ccc(C#N)cc1,86.0